**Proton affinities (calculated, isolated molecules, 298.15 K, ±1.9 kJ/mol)**

ONc1ccco1

ion formed	atom	proton affinity (kJ/mol)
O[NH2+]c1ccco1	N	837

CSc1nc(F)c[nH]1

ion formed	atom	proton affinity (kJ/mol)
CSc1[nH]cc(F)[nH+]1	N	913
C[SH+]c1nc(F)c[nH]1	S	795

O=CC1([N+](=O)[O-])CC1

ion formed	atom	proton affinity (kJ/mol)
O=[N+]([O-])C1(C=[OH+])CC1	O	792